Conformers of CCCNC(=O)[C@@H](CN)CC(N)=O (computed, isolated molecules, atoms numbered as in the SMILES, hydrogens last, ±0.4 kJ/mol):

conformer	shape	energy above the lowest (kJ/mol)
1	C1-C2-C3-N4 -68°; C2-C3-N4-C5 -83°; C3-N4-C5-O6 -3°; N4-C5-C7-C8 -166°; C5-C7-C8-N9 60°; hydrogen bond N12-H···N9 1.95 Å	0.0
2	C1-C2-C3-N4 -63°; C2-C3-N4-C5 102°; C3-N4-C5-O6 3°; N4-C5-C7-C8 -33°; C5-C7-C8-N9 69°; hydrogen bond N4-H···N9 1.99 Å; hydrogen bond N12-H···O6 1.87 Å	2.4
3	C1-C2-C3-N4 -179°; C2-C3-N4-C5 -161°; C3-N4-C5-O6 2°; N4-C5-C7-C8 53°; C5-C7-C8-N9 -73°; hydrogen bond N4-H···N9 2.02 Å; hydrogen bond N12-H···O6 2.00 Å	3.2
4	C1-C2-C3-N4 64°; C2-C3-N4-C5 -172°; C3-N4-C5-O6 -3°; N4-C5-C7-C8 156°; C5-C7-C8-N9 -59°; hydrogen bond N4-H···O13 2.14 Å	7.0
5	C1-C2-C3-N4 -178°; C2-C3-N4-C5 -161°; C3-N4-C5-O6 2°; N4-C5-C7-C8 46°; C5-C7-C8-N9 -76°; hydrogen bond N4-H···N9 2.04 Å	8.6